## Geometry and vibrations (computed, isolated molecules, Å, at the energy minimum)

### CN(C)[C@@H]1CC=CCC1, C8H15N

24
CN(C)[C@@H]1CC=CCC1
C -2.525 0.055 -0.218
N -1.281 -0.549 -0.673
C -1.408 -1.994 -0.560
C -0.134 -0.044 0.089
C -0.064 1.481 0.011
C 1.246 2.033 0.491
C 2.327 1.287 0.718
C 2.347 -0.190 0.465
C 1.182 -0.624 -0.417
H -2.698 -0.108 0.859
H -2.534 1.123 -0.411
H -3.354 -0.389 -0.765
H -0.579 -2.500 -1.044
H -1.459 -2.327 0.489
H -2.323 -2.307 -1.059
H -0.246 -0.329 1.153
H -0.861 1.929 0.606
H -0.245 1.782 -1.027
H 1.289 3.101 0.670
H 3.229 1.753 1.096
H 3.291 -0.472 -0.004
H 2.313 -0.726 1.419
H 1.149 -1.711 -0.446
H 1.338 -0.273 -1.441

Harmonic vibrations (cm^-1): 54, 115, 190, 204, 239, 296, 335, 374, 404, 438, 468, 507, 526, 668, 733, 815, 885, 917, 935, 965, 989, 992, 1064, 1066, 1074, 1099, 1110, 1130, 1170, 1181, 1198, 1249, 1261, 1286, 1299, 1329, 1343, 1379, 1389, 1410, 1430, 1442, 1472, 1482, 1487, 1498, 1502, 1508, 1513, 1525, 1710, 2878, 2930, 2937, 3016, 3017, 3040, 3067, 3074, 3092, 3095, 3112, 3143, 3147, 3152, 3175
Zero-point energy: 577 kJ/mol
Entropy at 298.15 K (vibrations below 60 cm^-1 counted as 60): 389.4 J/(mol K)
Rotational constants (GHz): 3.130, 1.151, 0.890

### CN(C)[C@@H]1CCC=C[C@@H]1C(F)F, C9H15F2N

27
CN(C)[C@@H]1CCC=C[C@@H]1C(F)F
C -0.540 -0.561 2.409
N 0.245 -0.905 1.233
C 0.304 -2.355 1.123
C -0.307 -0.264 0.034
C 0.322 -0.772 -1.260
C -0.370 -0.159 -2.473
C -0.577 1.316 -2.331
C -0.473 1.957 -1.168
C -0.163 1.268 0.132
C 1.194 1.701 0.660
F 2.179 1.471 -0.248
F 1.175 3.049 0.880
H -0.518 0.510 2.600
H -0.118 -1.059 3.279
H -1.592 -0.868 2.310
H 0.614 -2.762 2.083
H -0.670 -2.799 0.862
H 1.036 -2.660 0.383
H -1.392 -0.474 -0.027
H 1.383 -0.527 -1.267
H 0.230 -1.854 -1.325
H -1.339 -0.643 -2.632
H 0.216 -0.363 -3.370
H -0.829 1.878 -3.222
H -0.614 3.028 -1.125
H -0.874 1.639 0.874
H 1.477 1.208 1.585

Harmonic vibrations (cm^-1): 53, 89, 94, 129, 168, 217, 229, 251, 289, 318, 366, 384, 394, 451, 474, 512, 523, 634, 659, 737, 793, 805, 880, 907, 934, 990, 998, 1039, 1051, 1066, 1072, 1096, 1111, 1116, 1136, 1162, 1179, 1200, 1215, 1270, 1272, 1299, 1322, 1326, 1344, 1381, 1386, 1392, 1411, 1425, 1442, 1445, 1476, 1484, 1498, 1505, 1508, 1516, 1526, 1715, 2886, 2938, 2945, 3016, 3049, 3064, 3076, 3090, 3096, 3123, 3133, 3142, 3148, 3162, 3188
Zero-point energy: 614 kJ/mol
Entropy at 298.15 K (vibrations below 60 cm^-1 counted as 60): 446.2 J/(mol K)
Rotational constants (GHz): 1.091, 0.868, 0.608

### CN(C)[C@@H]1CCC=C[C@H]1C(F)F, C9H15F2N

27
CN(C)[C@@H]1CCC=C[C@H]1C(F)F
C 1.626 -1.775 -1.110
N 0.694 -1.414 -0.057
C 1.320 -1.584 1.243
C 0.111 -0.087 -0.272
C 0.998 1.099 0.112
C 0.378 2.401 -0.380
C -1.076 2.480 -0.018
C -1.795 1.424 0.363
C -1.238 0.029 0.439
C -2.216 -0.974 -0.131
F -3.389 -0.929 0.564
F -2.518 -0.667 -1.424
H 1.958 -2.801 -0.957
H 2.519 -1.134 -1.138
H 1.128 -1.717 -2.077
H 2.242 -0.999 1.359
H 0.634 -1.301 2.040
H 1.571 -2.635 1.377
H -0.090 -0.015 -1.345
H 1.998 0.973 -0.304
H 1.098 1.138 1.199
H 0.909 3.256 0.042
H 0.487 2.481 -1.466
H -1.554 3.451 -0.071
H -2.838 1.547 0.625
H -1.120 -0.253 1.491
H -1.840 -1.993 -0.107

Harmonic vibrations (cm^-1): 55, 69, 98, 145, 150, 212, 244, 251, 262, 297, 338, 355, 400, 451, 478, 515, 547, 570, 667, 732, 765, 838, 876, 909, 930, 985, 996, 1038, 1064, 1068, 1078, 1084, 1116, 1120, 1128, 1168, 1187, 1200, 1202, 1244, 1269, 1301, 1312, 1326, 1354, 1377, 1380, 1406, 1416, 1422, 1435, 1447, 1475, 1485, 1491, 1498, 1505, 1514, 1525, 1707, 2953, 2966, 3019, 3024, 3032, 3043, 3067, 3073, 3078, 3087, 3121, 3123, 3136, 3162, 3187
Zero-point energy: 613 kJ/mol
Entropy at 298.15 K (vibrations below 60 cm^-1 counted as 60): 450.2 J/(mol K)
Rotational constants (GHz): 1.062, 0.825, 0.577

### CN(C)[C@@H]1CCC=C[C@@H]1P(C)C, C10H20NP

32
CN(C)[C@@H]1CCC=C[C@@H]1P(C)C
C -1.116 -2.036 -1.136
N -1.376 -0.648 -0.787
C -2.811 -0.421 -0.844
C -0.773 -0.329 0.512
C -1.317 0.955 1.133
C -0.767 1.150 2.544
C 0.695 0.844 2.638
C 1.373 0.235 1.664
C 0.755 -0.208 0.370
P 1.210 0.984 -1.006
C 3.014 1.154 -0.671
C 1.360 -0.143 -2.451
H -1.607 -2.734 -0.439
H -0.050 -2.246 -1.130
H -1.490 -2.234 -2.139
H -3.179 -0.784 -1.802
H -3.357 -0.953 -0.048
H -3.041 0.638 -0.780
H -0.979 -1.151 1.225
H -1.039 1.798 0.498
H -2.403 0.927 1.189
H -1.309 0.508 3.246
H -0.954 2.174 2.872
H 1.208 1.115 3.553
H 2.429 0.039 1.798
H 1.189 -1.178 0.110
H 3.502 0.190 -0.510
H 3.185 1.790 0.195
H 3.471 1.632 -1.537
H 1.945 -1.035 -2.218
H 1.862 0.399 -3.254
H 0.371 -0.434 -2.795

Harmonic vibrations (cm^-1): 50, 83, 103, 126, 163, 213, 224, 234, 242, 251, 261, 275, 287, 316, 359, 389, 436, 447, 486, 506, 574, 654, 694, 719, 740, 752, 829, 861, 876, 892, 918, 926, 965, 985, 994, 1002, 1044, 1064, 1070, 1088, 1108, 1131, 1159, 1181, 1199, 1215, 1265, 1274, 1302, 1306, 1322, 1326, 1342, 1360, 1383, 1409, 1429, 1442, 1465, 1472, 1474, 1477, 1483, 1488, 1497, 1503, 1506, 1515, 1523, 1701, 2882, 2937, 2944, 3013, 3018, 3019, 3024, 3049, 3064, 3082, 3088, 3101, 3104, 3114, 3132, 3138, 3142, 3149, 3154, 3177
Zero-point energy: 752 kJ/mol
Entropy at 298.15 K (vibrations below 60 cm^-1 counted as 60): 479.6 J/(mol K)
Rotational constants (GHz): 0.906, 0.819, 0.509